Bonds broken and formed, calculated (gas phase, 298.15 K, bond dissociation enthalpies in kcal/mol, ±0.5 kcal/mol)

CC(=O)OC(C)CO + ammonia, N -> CC(=O)OC(N)CO + methane, C: ΔH 0.3 kcal/mol
  broken: C-C in CC(=O)OC(C)CO 91.1, N-H in ammonia, N 107.2
  formed: C-N in CC(=O)OC(N)CO 93.3, C-H in methane, C 104.7

O=[N+]([O-])c1cocc1C1CC1 + hydrogen sulfide, S -> Sc1cocc1C1CC1 + O=[NH+][O-]: ΔH 3.3 kcal/mol
  broken: C-N in O=[N+]([O-])c1cocc1C1CC1 77.1, S-H in hydrogen sulfide, S 90.9
  formed: C-S in Sc1cocc1C1CC1 94.3, N-H in O=[NH+][O-] 70.4